## Computed bonds broken and formed (gas phase, 298.15 K, bond dissociation enthalpies in kJ/mol, ±2 kJ/mol)

C=CC1COC(C(C)C)C1 + OO (hydrogen peroxide) -> C=CC1COC(O)C1 + CC(C)O (2-propanol): ΔH -249 kJ/mol
  broken: C-C in C=CC1COC(C(C)C)C1 353, O-O in OO (hydrogen peroxide) 210
  formed: C-O in C=CC1COC(O)C1 413, C-O in CC(C)O (2-propanol) 399

C=CC1COC(C(N)=O)C1 + C (methane) -> CC1COC(C(N)=O)C1 + C=C (ethylene): ΔH 21 kJ/mol
  broken: C-C in C=CC1COC(C(N)=O)C1 416, C-H in C (methane) 438
  formed: C-C in CC1COC(C(N)=O)C1 371, C-H in C=C (ethylene) 462

C=CC1COC(C)C1 + Cl (hydrogen chloride) -> CCl (chloromethane) + C=CC1CCOC1: ΔH 50 kJ/mol
  broken: C-C in C=CC1COC(C)C1 360, Cl-H in Cl (hydrogen chloride) 431
  formed: C-Cl in CCl (chloromethane) 350, C-H in C=CC1CCOC1 391